# Computed reaction energies (gas phase, 298.15 K, ±3 kJ/mol)

| reaction | type | reaction enthalpy (kJ/mol) | ΔG (kJ/mol) |
| --- | --- | --- | --- |
| C=CCCCCC(C)C + ClCl → C=CCCC(Cl)CC(C)C + Cl | chlorination of a saturated carbon | -135.8 | -131.9 |
| C=CCCCCC(C)C + Br → CC(C)CCCCC(C)Br | addition of hydrogen bromide to the C=C bond | -83.7 | -33.5 |
| C=CCCCCC(C)C + Br → CC(C)CCCCCCBr | addition of hydrogen bromide to the C=C bond | -71.4 | -25.3 |
| C=CCCCCC(C)C + Cl → CC(C)CCCCC(C)Cl | addition of hydrogen chloride to the C=C bond | -76.1 | -29.8 |
| C=CCCCCC(C)C + ClCl → C=CC(Cl)CCCC(C)C + Cl | chlorination of a saturated carbon | -129.6 | -126.2 |
| C=CCCCCC(C)C + C → C=CCCC + CCC(C)C | exchange of groups with methane | 11.5 | 2.9 |
| C=CCCCCC(C)C + C=CC=C → CC(C)CCCCC1CC=CCC1 | Diels-Alder reaction with 1,3-butadiene | -164.6 | -100.8 |
| C=CCCCCC(C)C + O → CC(C)CCCCCCO | addition of water to the C=C bond | -31.3 | 15.9 |
| C=CCCCCC1CO1 + [H][H] → CCCCCCC1CO1 | hydrogenation of the C=C bond | -126.2 | -93.6 |
| C=CCCCCC1CO1 + Br → BrCCCCCCC1CO1 | addition of hydrogen bromide to the C=C bond | -68.6 | -26.8 |
| C=CCCCCC1CO1 + O → OCCCCCCC1CO1 | addition of water to the C=C bond | -32.9 | 10.9 |
| C=CCCCCC1CO1 + BrBr → BrCC(Br)CCCCC1CO1 | addition of bromine to the C=C bond | -120.8 | -71.8 |
| C=CCCCCC1CO1 + Br → CC(Br)CCCCC1CO1 | addition of hydrogen bromide to the C=C bond | -82.7 | -37.9 |
| C=CCCCCC1CO1 + O → C=CCCCCC(O)CO | opening of the epoxide with water | -91.5 | -49.4 |
| C=CCCCCC1CO1 + C → C=C + CCCCCC1CO1 | exchange of groups with methane | 20.9 | 13.6 |
| C=CCCCCC1CO1 + ClCl → C=CCC(Cl)CCC1CO1 + Cl | chlorination of a saturated carbon | -132.1 | -131.9 |
| C=CCCCCC=O + C#N → C=CCCCCC(O)C#N | addition of hydrogen cyanide to the carbonyl group | -54.8 | -7.6 |
| C=CCCCCC=O + O → CC(O)CCCCC=O | addition of water to the C=C bond | -50.9 | -4.6 |
| C=CCCCCC=O + C → C=CCCCC + CC=O | exchange of groups with methane | 11.2 | 0.5 |
| C=CCCCCC=O + C=CC=C → O=CCCCCC1CC=CCC1 | Diels-Alder reaction with 1,3-butadiene | -163.8 | -101.6 |
| C=CCCCCC=O + BrBr → O=CCCCCC(Br)CBr | addition of bromine to the C=C bond | -126.2 | -79.2 |
| C=CCCCCC=O + ClCl → C=CC(Cl)CCCC=O + Cl | chlorination of a saturated carbon | -127.3 | -124.4 |
| C=CCCCCC=O + C → C=CCCCCC + C=O | exchange of groups with methane | 45.9 | 38.9 |
| C=CCCCCC=O + CO → C=CCCCCC(O)OC | addition of methanol to the carbonyl group | -48.3 | 4.1 |